# Electron affinities of radicals (computed, isolated molecules, 298.15 K, ±2 kJ/mol)

radical,anion,electron affinity (kJ/mol)
C=C(CC[Si](C)([CH]C=O)C1OCC1SC)C(C)(C)C,C=C(CC[Si](C)([CH-]C=O)C1OCC1SC)C(C)(C)C,257.7
[NH]CC#CCC(F)(F)F,[NH-]CC#CCC(F)(F)F,113.3
[NH]C(=O)c1nccc(Br)n1,[NH-]C(=O)c1nccc(Br)n1,303.8
[CH2]S(=O)(=O)c1ccc(C(=O)OC)o1,[CH2-]S(=O)(=O)c1ccc(C(=O)OC)o1,263.5